Electron affinities of radicals (calculated, isolated molecules, 298.15 K, ±0.5 kcal/mol)

radical: anion | electron affinity (kcal/mol)
[C]#CCC(=O)C1CC1: [C-]#CCC(=O)C1CC1 | 74.9
C#C[CH]C(=O)C1CC1: C#C[CH-]C(=O)C1CC1 | 49.3
C#CCC(=O)[C]1CC1: C#CCC(=O)[C-]1CC1 | 43.7